# Conformers (computed, gas phase, atoms numbered as in the SMILES, hydrogens last, machine-learned potential, ±0.004 eV)

## C#CCC(=O)ON=C

{"conformer": "1", "shape": "C2-C3-C4-O5 0°; C3-C4-O6-N7 0°; C4-O6-N7-C8 -180°", "relative_energy_ev": 0.000}
{"conformer": "2", "shape": "C2-C3-C4-O5 -137°; C3-C4-O6-N7 178°; C4-O6-N7-C8 177°", "relative_energy_ev": 0.008}
{"conformer": "3", "shape": "C2-C3-C4-O5 -109°; C3-C4-O6-N7 5°; C4-O6-N7-C8 -176°", "relative_energy_ev": 0.008}
{"conformer": "4", "shape": "C2-C3-C4-O5 0°; C3-C4-O6-N7 180°; C4-O6-N7-C8 -179°", "relative_energy_ev": 0.009}

## C#C[C@]1(SC)CS[C@]1(OC#N)S(=O)(=O)[C@](F)(CCC=O)C(C)=O

{"conformer": "1", "shape": "C2-C3-S4-C5 -57°; S7-C8-O9-C10 1°; S7-C8-S12-O13 -55°; C8-S12-C15-F16 14°; S12-C15-C17-C18 179°", "relative_energy_ev": 0.000}
{"conformer": "2", "shape": "C2-C3-S4-C5 -55°; S7-C8-O9-C10 -33°; S7-C8-S12-O13 -73°; C8-S12-C15-F16 -61°; S12-C15-C17-C18 172°", "relative_energy_ev": 0.054}
{"conformer": "3", "shape": "C2-C3-S4-C5 -57°; S7-C8-O9-C10 -1°; S7-C8-S12-O13 173°; C8-S12-C15-F16 21°; S12-C15-C17-C18 175°", "relative_energy_ev": 0.077}
{"conformer": "4", "shape": "C2-C3-S4-C5 -170°; S7-C8-O9-C10 -36°; S7-C8-S12-O13 -74°; C8-S12-C15-F16 39°; S12-C15-C17-C18 -54°", "relative_energy_ev": 0.080}
{"conformer": "5", "shape": "C2-C3-S4-C5 -49°; S7-C8-O9-C10 164°; S7-C8-S12-O13 177°; C8-S12-C15-F16 -71°; S12-C15-C17-C18 81°", "relative_energy_ev": 0.169}

## C#C[C@]1(SC)CS[C@@]1(OC#N)S(=O)(=O)[C@@](F)(CCC=O)C(C)=O

{"conformer": "1", "shape": "C2-C3-S4-C5 46°; S7-C8-O9-C10 -24°; S7-C8-S12-O13 43°; C8-S12-C15-F16 53°; S12-C15-C17-C18 -82°", "relative_energy_ev": 0.000}
{"conformer": "2", "shape": "C2-C3-S4-C5 48°; S7-C8-O9-C10 -157°; S7-C8-S12-O13 177°; C8-S12-C15-F16 61°; S12-C15-C17-C18 -95°", "relative_energy_ev": 0.018}
{"conformer": "3", "shape": "C2-C3-S4-C5 50°; S7-C8-O9-C10 -12°; S7-C8-S12-O13 -170°; C8-S12-C15-F16 -24°; S12-C15-C17-C18 53°", "relative_energy_ev": 0.021}
{"conformer": "4", "shape": "C2-C3-S4-C5 31°; S7-C8-O9-C10 -21°; S7-C8-S12-O13 72°; C8-S12-C15-F16 -28°; S12-C15-C17-C18 -177°", "relative_energy_ev": 0.053}
{"conformer": "5", "shape": "C2-C3-S4-C5 -62°; S7-C8-O9-C10 -23°; S7-C8-S12-O13 173°; C8-S12-C15-F16 159°; S12-C15-C17-C18 -179°", "relative_energy_ev": 0.098}

## O=S(=O)(NC[C@H](Cl)O[C@H](O)c1nc(S)cs1)c1nn[nH]n1

{"conformer": "1", "shape": "O1-S2-N4-C5 -45°; S2-N4-C5-C6 134°; N4-C5-C6-Cl7 -180°; C5-C6-O8-C9 52°; C6-O8-C9-O10 -84°; hydrogen bond N4-H···O10 2.18 Å; hydrogen bond O10-H···N12 2.05 Å", "relative_energy_ev": 0.000}
{"conformer": "2", "shape": "O1-S2-N4-C5 -37°; S2-N4-C5-C6 -120°; N4-C5-C6-Cl7 -65°; C5-C6-O8-C9 -175°; C6-O8-C9-O10 170°", "relative_energy_ev": 0.017}
{"conformer": "3", "shape": "O1-S2-N4-C5 -162°; S2-N4-C5-C6 -76°; N4-C5-C6-Cl7 -166°; C5-C6-O8-C9 69°; C6-O8-C9-O10 -145°; hydrogen bond O10-H···O3 1.99 Å", "relative_energy_ev": 0.093}
{"conformer": "4", "shape": "O1-S2-N4-C5 155°; S2-N4-C5-C6 69°; N4-C5-C6-Cl7 171°; C5-C6-O8-C9 176°; C6-O8-C9-O10 176°", "relative_energy_ev": 0.156}
{"conformer": "5", "shape": "O1-S2-N4-C5 45°; S2-N4-C5-C6 -121°; N4-C5-C6-Cl7 -169°; C5-C6-O8-C9 -131°; C6-O8-C9-O10 -59°; hydrogen bond O10-H···N12 2.14 Å", "relative_energy_ev": 0.209}